## Geometry and vibrations (calculated, gas phase, Å, at the energy minimum)

### C#CN1CC[C@]2([N+](=O)[O-])CCN[C@@H]2NC1, C9H14N4O2

29
C9H14N4O2
N -1.9107 1.3785 0.9651
C 2.5508 -0.1010 -2.4323
O 0.9508 0.3894 2.6548
H -1.1705 0.2948 -1.4874
C 1.7968 -0.6192 -0.2445
H -2.3220 2.1469 0.4590
H 2.6012 -1.3422 -0.3565
C -0.6473 0.9759 0.3965
H 0.1539 1.6302 0.7423
C 3.4822 -0.0760 -3.2001
H -2.0617 -1.7934 1.6359
N 1.4891 -0.1255 -1.5951
C -2.8023 0.2217 1.1380
H -2.0205 -1.3961 -0.0816
H 1.2264 1.9265 -1.1480
H 0.9566 -2.0056 1.1567
H -3.6303 0.2199 0.4266
H -3.2187 0.2258 2.1438
H 2.1633 0.1876 0.3978
H 0.1353 -1.9361 -0.3869
C 0.6912 1.1127 -1.6508
H 0.5909 1.3643 -2.7037
N -0.0971 -0.2109 2.4609
C -0.4799 -0.4325 1.0035
O -0.8169 -0.6550 3.3386
H 4.2895 -0.0802 -3.8875
C -1.8921 -0.9924 0.9234
N -0.6075 1.0143 -1.0533
C 0.5996 -1.3222 0.3847

Frequencies (harmonic, cm-1): 47, 60, 87, 115, 132, 161, 192, 220, 281, 301, 316, 347, 368, 397, 427, 460, 475, 509, 545, 567, 592, 623, 660, 669, 694, 732, 776, 813, 846, 881, 893, 951, 961, 986, 999, 1016, 1065, 1121, 1128, 1138, 1159, 1174, 1183, 1205, 1223, 1233, 1262, 1279, 1289, 1316, 1339, 1352, 1380, 1387, 1400, 1405, 1414, 1431, 1450, 1477, 1488, 1498, 1504, 1514, 1540, 1600, 2185, 3004, 3026, 3037, 3053, 3065, 3078, 3090, 3103, 3116, 3118, 3149, 3472, 3540, 3591
Zero-point energy: 632 kJ/mol
Entropy at 298.15 K (vibrations below 60 cm^-1 counted as 60): 481.9 J/(mol K)
Rotational constants (GHz): 1.209, 0.433, 0.371

### C#CN1CC[C@H]2[C@@H](CC[C@H]3CCCC[C@H]32)C1, C15H23N

39
C15H23N
C 2.5753 3.4944 1.4876
C 3.2354 4.4757 1.7338
H -2.2680 -3.2470 0.4583
C -2.2502 -2.1417 -1.4050
H 0.1833 -3.2399 -1.3384
C 0.1343 -1.9924 0.4377
C 0.9229 1.9937 2.2744
H 0.2608 -1.1343 -2.2190
H 0.7946 1.2598 -2.5945
H -1.0311 -0.3662 -3.1205
H -3.3312 -2.0246 -1.3193
C 0.7168 0.9933 -0.4550
H 1.4623 2.0301 3.2185
H 3.8469 5.3139 1.9507
H -0.3275 0.3257 2.7719
C -0.2777 -3.2473 -0.3476
H 0.0913 2.7105 2.3312
H 0.2278 -2.2440 1.4954
C -0.5365 -0.3886 -2.1468
H -1.0959 1.2571 0.6181
H 0.0916 -4.1397 0.1581
C -1.5452 -0.8063 -1.0762
H -2.3041 -0.0172 -1.0434
H 0.4219 3.1073 -0.1665
C 0.0649 0.9764 -1.8324
H 1.5742 0.3127 -0.4622
H 1.1261 -1.6710 0.1160
H -0.7293 1.7307 -1.8572
H 1.2202 -0.1083 2.0473
C -1.7878 -3.3016 -0.5221
H 2.0051 2.6857 -0.8356
N 1.8531 2.3886 1.2133
C 1.2447 2.3779 -0.1190
C -0.8782 -0.8386 0.3052
C 0.3909 0.5997 1.9955
C -0.2684 0.5326 0.6219
H -2.0941 -4.2488 -0.9671
H -2.0494 -2.3960 -2.4491
H -1.6699 -1.0124 1.0423

Frequencies (harmonic, cm-1): 50, 90, 114, 122, 138, 180, 217, 241, 270, 280, 289, 331, 349, 372, 415, 422, 446, 472, 479, 512, 541, 547, 584, 616, 660, 693, 755, 787, 802, 829, 863, 876, 884, 925, 926, 950, 970, 985, 988, 1022, 1040, 1054, 1071, 1080, 1093, 1113, 1126, 1131, 1148, 1165, 1173, 1181, 1190, 1212, 1213, 1231, 1261, 1273, 1286, 1298, 1307, 1310, 1321, 1335, 1340, 1347, 1353, 1356, 1370, 1374, 1380, 1390, 1391, 1399, 1402, 1410, 1417, 1423, 1486, 1489, 1493, 1494, 1499, 1501, 1506, 1510, 1517, 2185, 2953, 2963, 2968, 2997, 3006, 3008, 3022, 3025, 3026, 3028, 3033, 3034, 3042, 3061, 3070, 3072, 3074, 3084, 3085, 3091, 3094, 3106, 3474
Zero-point energy: 933 kJ/mol
Entropy at 298.15 K (vibrations below 60 cm^-1 counted as 60): 488.6 J/(mol K)
Rotational constants (GHz): 1.366, 0.291, 0.263

### C#CN1CC[C@H]2[C@@H](CC[C@H]3CCCC[C@@H]32)C1, C15H23N

39
C15H23N
C 0.7745 -0.4688 -0.5578
H -2.7267 3.3586 5.3304
H -2.7103 0.7500 1.6182
C 0.6264 -1.7079 -2.7425
H -2.8160 1.0438 -1.1673
C 1.8604 -1.4437 -0.1035
C -0.1613 -1.1449 -1.5639
H -0.6842 1.9116 -0.3103
C 0.0131 0.1289 0.6298
H 1.2650 0.3648 -1.0838
H 0.2694 2.9718 1.6122
H 3.3903 -2.7247 -0.9286
C 1.7128 -2.6760 -2.2909
H -0.7796 0.6520 -2.5599
H 1.3611 0.2374 2.3246
C -2.2541 2.8966 4.5015
C 2.6426 -2.0131 -1.2821
H 1.3834 -2.2626 0.4467
H -0.4340 -0.6988 1.1945
H -2.5466 -0.4844 -0.3449
C 0.9584 0.9079 1.5661
C -1.1310 1.0357 0.1762
H 2.2792 -3.0387 -3.1501
H 2.5431 -0.9535 0.5922
C -1.7070 2.3364 3.5812
H 0.7523 2.3404 3.1820
H -1.9115 -0.6798 -2.7321
N -1.1155 1.6937 2.5596
H 1.8068 1.2931 0.9937
C -1.2471 -0.1806 -2.0233
H 1.2447 -3.5501 -1.8277
C -2.0382 0.3504 -0.8383
H 3.1864 -1.2011 -1.7747
H 1.0861 -0.8748 -3.2858
C 0.2583 2.0789 2.2497
H -2.4858 2.4308 1.1229
C -1.9587 1.5030 1.3732
H -0.0576 -2.1981 -3.4391
H -0.6492 -1.9843 -1.0480

Frequencies (harmonic, cm-1): 37, 87, 95, 118, 145, 171, 201, 242, 265, 276, 303, 329, 377, 392, 406, 413, 439, 456, 480, 507, 517, 523, 546, 588, 638, 662, 775, 799, 831, 849, 853, 868, 893, 905, 943, 961, 968, 998, 1010, 1022, 1047, 1062, 1070, 1080, 1089, 1107, 1127, 1151, 1157, 1161, 1170, 1180, 1186, 1214, 1233, 1238, 1241, 1267, 1288, 1294, 1317, 1318, 1322, 1331, 1332, 1342, 1357, 1369, 1372, 1380, 1383, 1387, 1390, 1395, 1403, 1404, 1409, 1418, 1485, 1490, 1491, 1492, 1494, 1498, 1507, 1513, 1520, 2185, 2954, 2973, 2977, 2988, 2994, 3003, 3005, 3009, 3011, 3015, 3016, 3021, 3030, 3059, 3060, 3064, 3068, 3072, 3074, 3078, 3090, 3116, 3474
Zero-point energy: 931 kJ/mol
Entropy at 298.15 K (vibrations below 60 cm^-1 counted as 60): 492.5 J/(mol K)
Rotational constants (GHz): 1.270, 0.292, 0.249

### C#CN1CC[C@H]2[C@H](NCN2C=O)[C@@H]1C#N, C10H12N4O

27
C10H12N4O
C 0.4724 0.8398 0.5801
C 2.6856 1.7854 1.0483
H 1.6317 -1.4424 2.0265
C -3.1318 -0.8640 -0.6448
H -5.1304 -1.7371 -1.2622
H -0.4085 -0.6482 1.9126
N 1.3654 -1.3785 1.0538
C -0.1488 1.2801 -0.7393
H 0.3466 0.7600 -1.5588
H -2.1821 1.7388 -0.1673
C -1.6457 1.0132 -0.7795
C 0.1106 -0.6284 0.9568
H 3.3583 -0.7317 0.7365
C 2.3567 -0.5808 0.3416
O 2.2597 2.8630 1.4117
H -1.2709 -2.1644 0.3916
N 0.3139 -1.9603 -2.3056
C -4.1951 -1.3259 -0.9785
C -0.1942 -1.6701 -1.3081
H 0.0287 2.3448 -0.8810
H -2.0099 1.1014 -1.8041
H 3.7507 1.5157 1.1043
C -0.8594 -1.2585 -0.0499
N -1.9579 -0.3313 -0.2565
H 0.1883 1.5300 1.3737
N 1.9246 0.7998 0.5119
H 2.3415 -0.8505 -0.7137

Frequencies (harmonic, cm-1): 26, 52, 84, 99, 135, 141, 162, 203, 248, 278, 294, 352, 372, 400, 428, 469, 496, 516, 538, 544, 608, 673, 681, 716, 750, 782, 821, 860, 870, 933, 966, 990, 1001, 1026, 1052, 1086, 1120, 1148, 1171, 1181, 1196, 1204, 1238, 1252, 1271, 1306, 1318, 1344, 1358, 1361, 1383, 1388, 1405, 1416, 1417, 1451, 1477, 1509, 1530, 1535, 1744, 2196, 2282, 2987, 3042, 3068, 3072, 3084, 3085, 3096, 3105, 3122, 3134, 3473, 3544
Zero-point energy: 572 kJ/mol
Entropy at 298.15 K (vibrations below 60 cm^-1 counted as 60): 484.3 J/(mol K)
Rotational constants (GHz): 1.182, 0.440, 0.377

### C#CN1CC[C@H]2[C@@H](NCN2C=O)[C@@H]1C#N, C10H12N4O

27
C10H12N4O
H 1.3235 0.9687 1.1899
H 0.6633 -1.2870 0.6882
C -0.1820 -0.9840 0.0588
C 2.9069 3.0921 -1.3622
H -2.4190 -1.5482 2.2784
H 2.3000 -0.4279 -0.8825
C 0.2758 -0.9783 -1.3820
H -2.1470 -3.5633 1.0283
C -2.1655 -0.9696 1.3922
C -1.3001 -3.1105 0.4918
C 1.4547 -0.0112 -1.4437
H 1.7802 0.1434 -2.4687
N 1.1098 1.3255 -0.9121
N -0.2189 3.7066 1.2158
H -1.3143 0.7899 -0.3081
N -1.2806 0.1531 1.7251
H -3.0863 -0.6380 0.8997
H -1.8174 0.9521 2.0398
C 2.0639 2.2583 -1.1449
N -1.3519 -1.7547 0.4578
C 0.1774 2.6821 0.8569
C -0.6221 0.4076 0.4557
O -0.4256 -3.7687 -0.0330
H 0.6016 -1.9687 -1.6916
H 3.6180 3.8505 -1.5724
C 0.5844 1.3285 0.4628
H -0.5289 -0.6484 -2.0400

Frequencies (harmonic, cm-1): 44, 58, 106, 116, 127, 162, 192, 199, 248, 279, 319, 351, 362, 392, 419, 454, 491, 500, 529, 550, 560, 591, 656, 679, 727, 827, 859, 905, 924, 964, 993, 1029, 1036, 1055, 1079, 1114, 1124, 1142, 1150, 1178, 1189, 1214, 1222, 1249, 1274, 1295, 1309, 1333, 1357, 1365, 1391, 1398, 1412, 1420, 1427, 1442, 1460, 1500, 1509, 1550, 1750, 2196, 2299, 2970, 2987, 2993, 2993, 3000, 3008, 3066, 3098, 3126, 3134, 3471, 3528
Zero-point energy: 571 kJ/mol
Entropy at 298.15 K (vibrations below 60 cm^-1 counted as 60): 480.9 J/(mol K)
Rotational constants (GHz): 1.142, 0.436, 0.327

### C#CN1CC[C@H]2C[C@]21S(=O)(=O)[C@@H]1CC[C@H](COC)CC1, C15H23NO3S

43
C15H23NO3S
C -0.3636 0.8662 -1.5875
C -1.6269 0.6519 -0.7595
H 0.8381 -1.6539 -0.9747
H -1.9837 -2.7139 -1.3801
C -1.8192 -0.8119 -0.3776
H -2.4961 0.9927 -1.3354
C -0.6511 -1.4710 -2.5498
C 0.5800 -2.1135 -1.9358
H 0.0713 2.6535 4.6592
C -0.1674 0.6801 3.7509
H -1.2637 0.3694 -3.4692
H -2.7687 -1.3867 -2.2147
O -1.6542 3.1044 0.1235
H 1.9401 1.8661 1.4592
C -0.2286 1.5505 1.5695
S -1.7124 1.7606 0.6337
C 1.7675 -1.2912 1.6190
H -0.4490 3.5988 2.4427
O 1.6624 -1.9773 -2.8333
H 0.5107 0.5870 -0.9936
C -1.8744 -1.6613 -1.6490
C 0.9027 -0.5142 1.9472
H 1.5552 1.9884 3.9715
H 0.9484 3.0592 0.4685
H -2.7370 -0.9245 0.1973
H 2.5104 -1.9927 1.3342
O -2.8088 1.3586 1.4676
C 0.4766 2.0690 3.8363
H 3.1347 -1.9831 -1.3781
H -0.8330 -1.9872 -3.4956
H 0.3225 -0.0867 4.3448
H 0.3842 -3.1773 -1.7458
C 0.9982 2.3755 1.3025
H -0.2614 1.9195 -1.8468
H 3.6304 -2.3849 -3.0370
N -0.0849 0.3256 2.3154
H 2.7362 -3.5745 -2.0649
H -1.2221 0.7309 4.0169
C -0.4335 0.0130 -2.8530
C 2.8476 -2.5097 -2.2944
H 0.4784 0.1363 -3.4350
C 0.1416 2.6965 2.4894
H -0.9974 -1.1383 0.2615

Frequencies (harmonic, cm-1): 26, 42, 52, 76, 84, 88, 111, 132, 155, 160, 171, 192, 205, 234, 246, 264, 294, 306, 332, 352, 385, 389, 416, 430, 440, 449, 476, 500, 516, 552, 563, 598, 631, 641, 665, 682, 790, 805, 813, 826, 838, 879, 895, 917, 931, 952, 961, 968, 982, 992, 1009, 1016, 1032, 1063, 1072, 1089, 1105, 1108, 1109, 1124, 1143, 1158, 1170, 1176, 1180, 1191, 1215, 1224, 1232, 1238, 1250, 1262, 1278, 1302, 1312, 1314, 1318, 1342, 1345, 1359, 1363, 1370, 1376, 1383, 1386, 1392, 1402, 1442, 1476, 1480, 1487, 1497, 1498, 1498, 1499, 1510, 1510, 1517, 1534, 2184, 2973, 2988, 3014, 3019, 3026, 3029, 3041, 3042, 3050, 3061, 3063, 3074, 3076, 3101, 3105, 3116, 3122, 3133, 3137, 3145, 3204, 3238, 3467
Zero-point energy: 964 kJ/mol
Entropy at 298.15 K (vibrations below 60 cm^-1 counted as 60): 604.1 J/(mol K)
Rotational constants (GHz): 0.496, 0.243, 0.199